**Computed conformers of C=CCCC#Cc1ccc(C#N)cc1 (gas phase, atoms numbered as in the SMILES, hydrogens last, ±0.4 kJ/mol)**

conformer: shape | energy above the lowest (kJ/mol)
1: C1-C2-C3-C4 -117°; C2-C3-C4-C5 64° | 0.0
2: C1-C2-C3-C4 -121°; C2-C3-C4-C5 -62° | 0.1
3: C1-C2-C3-C4 -118°; C2-C3-C4-C5 -178° | 0.4
4: C1-C2-C3-C4 0°; C2-C3-C4-C5 -180° | 1.3